Electron affinities of radicals, computed (gas phase, 298.15 K, from a machine-learned potential, ±0.5 kcal/mol)

| radical | anion | electron affinity (kcal/mol) |
| --- | --- | --- |
| O=C1[CH]C(C2CC2)CO1 | O=C1[CH-]C(C2CC2)CO1 | 42.3 |
| O=C1[CH]C(C2CCC2)CO1 | O=C1[CH-]C(C2CCC2)CO1 | 42.4 |
| O=C1[CH]C(B(O)O)CO1 | O=C1[CH-]C(B(O)O)CO1 | 47.1 |
| O=C1[CH]C(C2CO2)CO1 | O=C1[CH-]C(C2CO2)CO1 | 47.5 |
| O=C1[CH]C(CCO)CO1 | O=C1[CH-]C(CCO)CO1 | 49.2 |
| O=C1[CH]C(C(F)F)CO1 | O=C1[CH-]C(C(F)F)CO1 | 52.9 |
| O=C1[CH]C(C(F)(F)F)CO1 | O=C1[CH-]C(C(F)(F)F)CO1 | 54.4 |
| [O]CCC1COC(=O)C1 | O=C1CC(CC[O-])CO1 | 56.6 |
| [O]B(O)C1COC(=O)C1 | O=C1CC(B([O-])O)CO1 | 84.9 |